**Geometry, computed (isolated molecules, Å, at the energy minimum)**

27
C10H10F4N2O
F -3.4983 0.6554 -0.0401
H 2.9088 -0.1867 -0.9138
C 1.2078 -0.6834 0.2923
H -0.4987 -3.6249 0.0932
N 0.6383 0.5520 2.3295
C 0.3362 1.5992 0.1180
O 0.7898 2.1345 -0.8745
N -0.9477 1.7319 0.5384
C 0.2411 -2.8648 -0.1081
C 1.2130 -3.0885 -1.0646
C 2.1806 -2.1483 -1.3695
F 1.2186 -4.2594 -1.7216
H -2.5482 3.0667 0.3335
F -3.7704 2.0456 -1.6694
F -2.1887 0.5792 -1.7466
C 0.2421 -1.6498 0.5686
H -1.4134 2.9677 -1.0332
H 0.8484 1.3854 2.8632
C 1.1876 0.6642 0.9801
C 2.1700 -0.9415 -0.6822
C -2.8488 1.4084 -0.9421
H -0.5171 -1.4550 1.3126
H 1.0686 -0.2273 2.8099
H 2.9189 -2.3638 -2.1270
C -1.9300 2.3990 -0.2636
H -1.2053 1.2237 1.3695
H 2.1968 1.0804 0.9476
SMILES: N[C@H](C(=O)NCC(F)(F)F)c1ccc(F)cc1